Computed conformers (isolated molecules, atoms numbered as in the SMILES, hydrogens last, ±0.4 kJ/mol)

**OCc1cccc(OCCl)c1**

conformer: shape, ΔE (kJ/mol)
1: H12-O1-C2-C3 -56°; O1-C2-C3-C4 126°; C6-C7-O8-C9 -178°; C7-O8-C9-Cl10 -76°, 0.0
2: H12-O1-C2-C3 -56°; O1-C2-C3-C4 -45°; C6-C7-O8-C9 -6°; C7-O8-C9-Cl10 78°, 0.8
3: H12-O1-C2-C3 -177°; O1-C2-C3-C4 10°; C6-C7-O8-C9 173°; C7-O8-C9-Cl10 78°, 4.7
4: H12-O1-C2-C3 175°; O1-C2-C3-C4 -17°; C6-C7-O8-C9 -9°; C7-O8-C9-Cl10 79°, 5.1
5: H12-O1-C2-C3 -59°; O1-C2-C3-C4 135°; C6-C7-O8-C9 179°; C7-O8-C9-Cl10 -177°, 12.1

**Oc1cccc(OCC(F)(F)F)c1**

1: H14-O1-C2-C3 0°; C5-C6-O7-C8 179°; C6-O7-C8-C9 -179°; O7-C8-C9-F10 61°, 0.0
2: H14-O1-C2-C3 -180°; C5-C6-O7-C8 0°; C6-O7-C8-C9 180°; O7-C8-C9-F10 180°, 0.2
3: H14-O1-C2-C3 0°; C5-C6-O7-C8 0°; C6-O7-C8-C9 180°; O7-C8-C9-F10 -61°, 0.9
4: H14-O1-C2-C3 1°; C5-C6-O7-C8 170°; C6-O7-C8-C9 96°; O7-C8-C9-F10 60°, 4.9

**Oc1cccc(OCC2CC2)c1**

1: H13-O1-C2-C3 0°; C5-C6-O7-C8 178°; C6-O7-C8-C9 -178°; O7-C8-C9-C10 -82°, 0.0
2: H13-O1-C2-C3 0°; C5-C6-O7-C8 2°; C6-O7-C8-C9 179°; O7-C8-C9-C10 152°, 1.0
3: H13-O1-C2-C3 0°; C5-C6-O7-C8 -179°; C6-O7-C8-C9 179°; O7-C8-C9-C10 36°, 2.3
4: H13-O1-C2-C3 0°; C5-C6-O7-C8 0°; C6-O7-C8-C9 180°; O7-C8-C9-C10 36°, 3.2
5: H13-O1-C2-C3 0°; C5-C6-O7-C8 -180°; C6-O7-C8-C9 78°; O7-C8-C9-C10 149°, 3.4

**Oc1cccc(OCCl)c1**

1: H11-O1-C2-C3 0°; C5-C6-O7-C8 171°; C6-O7-C8-Cl9 80°, 0.0
2: H11-O1-C2-C3 -1°; C5-C6-O7-C8 -8°; C6-O7-C8-Cl9 79°, 0.3
3: H11-O1-C2-C3 1°; C5-C6-O7-C8 180°; C6-O7-C8-Cl9 180°, 12.0
4: H11-O1-C2-C3 180°; C5-C6-O7-C8 -1°; C6-O7-C8-Cl9 -179°, 12.2
5: H11-O1-C2-C3 0°; C5-C6-O7-C8 0°; C6-O7-C8-Cl9 -180°, 12.9

**Oc1cccc(OCc2ccccc2)c1**

1: H16-O1-C2-C3 1°; C5-C6-O7-C8 176°; C6-O7-C8-C9 74°; O7-C8-C9-C10 32°, 0.0
2: H16-O1-C2-C3 180°; C5-C6-O7-C8 -7°; C6-O7-C8-C9 75°; O7-C8-C9-C10 -153°, 0.4
3: H16-O1-C2-C3 0°; C5-C6-O7-C8 180°; C6-O7-C8-C9 178°; O7-C8-C9-C10 -60°, 1.8
4: H16-O1-C2-C3 -180°; C5-C6-O7-C8 1°; C6-O7-C8-C9 180°; O7-C8-C9-C10 -90°, 2.0
5: H16-O1-C2-C3 179°; C5-C6-O7-C8 2°; C6-O7-C8-C9 176°; O7-C8-C9-C10 138°, 2.2

**SCOc1cccc(Cl)c1**

1: H11-S1-C2-O3 73°; S1-C2-O3-C4 75°; C2-O3-C4-C5 179°, 0.0
2: H11-S1-C2-O3 73°; S1-C2-O3-C4 75°; C2-O3-C4-C5 -1°, 0.3
3: H11-S1-C2-O3 78°; S1-C2-O3-C4 -76°; C2-O3-C4-C5 170°, 0.8
4: H11-S1-C2-O3 -77°; S1-C2-O3-C4 78°; C2-O3-C4-C5 8°, 1.7
5: H11-S1-C2-O3 71°; S1-C2-O3-C4 180°; C2-O3-C4-C5 175°, 4.9